Bond dissociation enthalpy by substituent (computed, gas phase, 298.15 K, machine-learned potential, ±2 kJ/mol)

{"substituent": "vinyl", "molecule": "C=CCNS(=O)(=O)CC", "product": "[CH2]C=C + CCS([NH])(=O)=O", "bond_dissociation_enthalpy_kj_per_mol": 308}
{"substituent": "ethynyl", "molecule": "C#CCNS(=O)(=O)CC", "product": "C#C[CH2] + CCS([NH])(=O)=O", "bond_dissociation_enthalpy_kj_per_mol": 315}
{"substituent": "phenyl", "molecule": "CCS(=O)(=O)NCc1ccccc1", "product": "CCS([NH])(=O)=O + [CH2]c1ccccc1", "bond_dissociation_enthalpy_kj_per_mol": 322}
{"substituent": "cyano", "molecule": "CCS(=O)(=O)NCC#N", "product": "CCS([NH])(=O)=O + [CH2]C#N", "bond_dissociation_enthalpy_kj_per_mol": 325}
{"substituent": "formyl", "molecule": "CCS(=O)(=O)NCC=O", "product": "CCS([NH])(=O)=O + [CH2]C=O", "bond_dissociation_enthalpy_kj_per_mol": 338}
{"substituent": "methylthio", "molecule": "CCS(=O)(=O)NCSC", "product": "CCS([NH])(=O)=O + [CH2]SC", "bond_dissociation_enthalpy_kj_per_mol": 340}
{"substituent": "mercapto", "molecule": "CCS(=O)(=O)NCS", "product": "CCS([NH])(=O)=O + [CH2]S", "bond_dissociation_enthalpy_kj_per_mol": 345}
{"substituent": "acetyl", "molecule": "CCS(=O)(=O)NCC(C)=O", "product": "CCS([NH])(=O)=O + [CH2]C(C)=O", "bond_dissociation_enthalpy_kj_per_mol": 347}
{"substituent": "dimethylamino", "molecule": "CCS(=O)(=O)NCN(C)C", "product": "CCS([NH])(=O)=O + [CH2]N(C)C", "bond_dissociation_enthalpy_kj_per_mol": 349}
{"substituent": "carboxy", "molecule": "CCS(=O)(=O)NCC(=O)O", "product": "CCS([NH])(=O)=O + [CH2]C(=O)O", "bond_dissociation_enthalpy_kj_per_mol": 350}
{"substituent": "methoxycarbonyl", "molecule": "CCS(=O)(=O)NCC(=O)OC", "product": "CCS([NH])(=O)=O + [CH2]C(=O)OC", "bond_dissociation_enthalpy_kj_per_mol": 352}
{"substituent": "carbamoyl", "molecule": "CCS(=O)(=O)NCC(N)=O", "product": "CCS([NH])(=O)=O + [CH2]C(N)=O", "bond_dissociation_enthalpy_kj_per_mol": 357}
{"substituent": "amino", "molecule": "CCS(=O)(=O)NCN", "product": "CCS([NH])(=O)=O + [CH2]N", "bond_dissociation_enthalpy_kj_per_mol": 357}
{"substituent": "cyclopropyl", "molecule": "CCS(=O)(=O)NCC1CC1", "product": "CCS([NH])(=O)=O + [CH2]C1CC1", "bond_dissociation_enthalpy_kj_per_mol": 361}
{"substituent": "H", "molecule": "CCS(=O)(=O)NC", "product": "CCS([NH])(=O)=O + [CH3]", "bond_dissociation_enthalpy_kj_per_mol": 364}
{"substituent": "acetamido", "molecule": "CCS(=O)(=O)NCNC(C)=O", "product": "CCS([NH])(=O)=O + [CH2]NC(C)=O", "bond_dissociation_enthalpy_kj_per_mol": 364}
{"substituent": "methyl", "molecule": "CCNS(=O)(=O)CC", "product": "[CH2]C + CCS([NH])(=O)=O", "bond_dissociation_enthalpy_kj_per_mol": 369}
{"substituent": "chloro", "molecule": "CCS(=O)(=O)NCCl", "product": "CCS([NH])(=O)=O + [CH2]Cl", "bond_dissociation_enthalpy_kj_per_mol": 369}
{"substituent": "ethyl", "molecule": "CCCNS(=O)(=O)CC", "product": "[CH2]CC + CCS([NH])(=O)=O", "bond_dissociation_enthalpy_kj_per_mol": 371}
{"substituent": "trifluoromethyl", "molecule": "CCS(=O)(=O)NCC(F)(F)F", "product": "CCS([NH])(=O)=O + [CH2]C(F)(F)F", "bond_dissociation_enthalpy_kj_per_mol": 371}
{"substituent": "isopropyl", "molecule": "CCS(=O)(=O)NCC(C)C", "product": "CCS([NH])(=O)=O + [CH2]C(C)C", "bond_dissociation_enthalpy_kj_per_mol": 373}
{"substituent": "methoxy", "molecule": "CCS(=O)(=O)NCOC", "product": "CCS([NH])(=O)=O + [CH2]OC", "bond_dissociation_enthalpy_kj_per_mol": 373}
{"substituent": "bromo", "molecule": "CCS(=O)(=O)NCBr", "product": "CCS([NH])(=O)=O + [CH2]Br", "bond_dissociation_enthalpy_kj_per_mol": 374}
{"substituent": "nitro", "molecule": "CCS(=O)(=O)NC[N+](=O)[O-]", "product": "CCS([NH])(=O)=O + [CH2][N+](=O)[O-]", "bond_dissociation_enthalpy_kj_per_mol": 374}
{"substituent": "tert-butyl", "molecule": "CCS(=O)(=O)NCC(C)(C)C", "product": "CCS([NH])(=O)=O + [CH2]C(C)(C)C", "bond_dissociation_enthalpy_kj_per_mol": 374}
{"substituent": "hydroxymethyl", "molecule": "CCS(=O)(=O)NCCO", "product": "CCS([NH])(=O)=O + [CH2]CO", "bond_dissociation_enthalpy_kj_per_mol": 377}
{"substituent": "benzyl", "molecule": "CCS(=O)(=O)NCCc1ccccc1", "product": "CCS([NH])(=O)=O + [CH2]Cc1ccccc1", "bond_dissociation_enthalpy_kj_per_mol": 380}
{"substituent": "aminomethyl", "molecule": "CCS(=O)(=O)NCCN", "product": "CCS([NH])(=O)=O + [CH2]CN", "bond_dissociation_enthalpy_kj_per_mol": 380}
{"substituent": "methylsulfonyl", "molecule": "CCS(=O)(=O)NCS(C)(=O)=O", "product": "CCS([NH])(=O)=O + [CH2]S(C)(=O)=O", "bond_dissociation_enthalpy_kj_per_mol": 381}
{"substituent": "acetoxy", "molecule": "CCS(=O)(=O)NCOC(C)=O", "product": "CCS([NH])(=O)=O + [CH2]OC(C)=O", "bond_dissociation_enthalpy_kj_per_mol": 383}
{"substituent": "hydroxy", "molecule": "CCS(=O)(=O)NCO", "product": "CCS([NH])(=O)=O + [CH2]O", "bond_dissociation_enthalpy_kj_per_mol": 383}
{"substituent": "fluoro", "molecule": "CCS(=O)(=O)NCF", "product": "CCS([NH])(=O)=O + [CH2]F", "bond_dissociation_enthalpy_kj_per_mol": 398}

{"substituent": "dimethylamino", "molecule": "CSCC(=O)C(=O)CN(C)C", "product": "CSC[C]=O + CN(C)C[C]=O", "bond_dissociation_enthalpy_kj_per_mol": 308}
{"substituent": "amino", "molecule": "CSCC(=O)C(=O)CN", "product": "CSC[C]=O + NC[C]=O", "bond_dissociation_enthalpy_kj_per_mol": 309}
{"substituent": "H", "molecule": "CSCC(=O)C(C)=O", "product": "CSC[C]=O + C[C]=O", "bond_dissociation_enthalpy_kj_per_mol": 311}
{"substituent": "4-methoxyphenyl", "molecule": "COc1ccc(CC(=O)C(=O)CSC)cc1", "product": "COc1ccc(C[C]=O)cc1 + CSC[C]=O", "bond_dissociation_enthalpy_kj_per_mol": 321}
{"substituent": "4-nitrophenyl", "molecule": "CSCC(=O)C(=O)Cc1ccc([N+](=O)[O-])cc1", "product": "CSC[C]=O + O=[C]Cc1ccc([N+](=O)[O-])cc1", "bond_dissociation_enthalpy_kj_per_mol": 322}
{"substituent": "4-(trifluoromethyl)phenyl", "molecule": "CSCC(=O)C(=O)Cc1ccc(C(F)(F)F)cc1", "product": "CSC[C]=O + O=[C]Cc1ccc(C(F)(F)F)cc1", "bond_dissociation_enthalpy_kj_per_mol": 323}

{"substituent": "cyanomethyl", "molecule": "CC(=O)NCC(=S)OCCC#N", "product": "CC(=O)N[CH]C(=S)OCCC#N + [H]", "bond_dissociation_enthalpy_kj_per_mol": 323}
{"substituent": "4-methylphenyl", "molecule": "CC(=O)NCC(=S)OCc1ccc(C)cc1", "product": "CC(=O)N[CH]C(=S)OCc1ccc(C)cc1 + [H]", "bond_dissociation_enthalpy_kj_per_mol": 326}
{"substituent": "H", "molecule": "COC(=S)CNC(C)=O", "product": "COC(=S)[CH]NC(C)=O + [H]", "bond_dissociation_enthalpy_kj_per_mol": 326}
{"substituent": "isopropenyl", "molecule": "C=C(C)COC(=S)CNC(C)=O", "product": "C=C(C)COC(=S)[CH]NC(C)=O + [H]", "bond_dissociation_enthalpy_kj_per_mol": 326}
{"substituent": "ethyl", "molecule": "CCCOC(=S)CNC(C)=O", "product": "CCCOC(=S)[CH]NC(C)=O + [H]", "bond_dissociation_enthalpy_kj_per_mol": 326}
{"substituent": "propargyl", "molecule": "C#CCCOC(=S)CNC(C)=O", "product": "C#CCCOC(=S)[CH]NC(C)=O + [H]", "bond_dissociation_enthalpy_kj_per_mol": 327}
{"substituent": "allyl", "molecule": "C=CCCOC(=S)CNC(C)=O", "product": "C=CCCOC(=S)[CH]NC(C)=O + [H]", "bond_dissociation_enthalpy_kj_per_mol": 327}
{"substituent": "methoxy", "molecule": "COCOC(=S)CNC(C)=O", "product": "COCOC(=S)[CH]NC(C)=O + [H]", "bond_dissociation_enthalpy_kj_per_mol": 329}